Reaction thermochemistry, computed (isolated molecules, 298.15 K, ±0.04 eV):

reaction: heat of reaction (eV)
NCCOc1cccc(Cc2ccccc2)c1 + C ⇌ CCN + COc1cccc(Cc2ccccc2)c1: 0.276